Geometry and vibrations (calculated, isolated molecules, Å, at the energy minimum):

**O=Cc1cccc(CCCO)c1, C10H12O2**

Harmonic vibrations (cm^-1): 26, 54, 107, 115, 139, 208, 224, 258, 273, 357, 366, 444, 446, 484, 517, 610, 658, 708, 736, 790, 824, 873, 933, 934, 940, 982, 1001, 1016, 1022, 1051, 1082, 1106, 1117, 1166, 1171, 1184, 1241, 1265, 1267, 1320, 1323, 1348, 1376, 1390, 1419, 1459, 1479, 1483, 1499, 1519, 1529, 1635, 1652, 1754, 2926, 3013, 3038, 3055, 3056, 3091, 3112, 3173, 3178, 3181, 3202, 3859
Zero-point energy: 525 kJ/mol
Entropy at 298.15 K (vibrations below 60 cm^-1 counted as 60): 444.7 J/(mol K)
Rotational constants (GHz): 1.682, 0.535, 0.452

24
O=Cc1cccc(CCCO)c1
C -0.2117 2.5226 -0.6793
O -2.6871 -3.0698 0.9158
C 1.4991 -0.8855 1.6630
H -0.0227 -0.3934 -2.5416
H -1.6309 1.1723 -1.5019
C -0.6121 -1.9293 1.1771
C 0.3828 -0.4396 -0.4495
H -0.2602 2.0804 0.3200
C -1.7105 -2.8272 1.5882
H -1.4953 -1.4684 -0.7109
C -0.6122 1.5007 -1.7198
C -0.6479 -1.2878 -0.0608
H -1.5878 -3.2831 2.5875
H 0.4806 -2.2334 2.9990
O 1.1174 2.9461 -0.9687
H 1.3225 0.6229 -2.0416
C 0.4618 -1.7295 2.0409
C 0.3239 0.2886 -1.7642
H 2.2547 0.4204 0.1353
C 1.4544 -0.2465 0.4289
H 2.3380 -0.7245 2.3250
H 1.3670 3.6151 -0.3300
H -0.6231 1.9788 -2.7002
H -0.9007 3.3701 -0.7122

**O=C(O)CCC(=O)/C=C/O, C6H8O4**

Harmonic vibrations (cm^-1): 26, 50, 82, 135, 153, 197, 251, 302, 354, 483, 495, 505, 525, 555, 623, 660, 692, 798, 822, 855, 964, 987, 998, 1078, 1145, 1165, 1210, 1231, 1248, 1276, 1327, 1341, 1399, 1411, 1437, 1459, 1464, 1695, 1729, 1818, 3053, 3069, 3105, 3134, 3171, 3220, 3774, 3808
Zero-point energy: 367 kJ/mol
Entropy at 298.15 K (vibrations below 60 cm^-1 counted as 60): 423.1 J/(mol K)
Rotational constants (GHz): 3.315, 0.586, 0.570

18
O=C(O)CCC(=O)/C=C/O
H 1.9390 0.3730 -1.7242
H 1.0868 -0.7344 0.0583
C 0.0254 -0.3048 1.8768
O -1.6788 -1.6560 2.7957
C 0.6226 0.1195 0.5512
C -0.4344 0.7141 -0.3644
H 0.7483 1.4715 -4.0175
O -1.5561 0.9397 0.0527
O -0.9553 -2.1924 0.7457
C -0.9074 -1.4715 1.7079
C 1.1241 0.8114 -2.2809
H -0.5230 0.5076 2.3469
H 1.3995 0.8698 0.7107
C -0.0852 1.0355 -1.7508
O 1.4940 1.0881 -3.5460
H 0.8086 -0.6160 2.5698
H -0.8806 1.4731 -2.3421
H -2.2274 -2.4283 2.6101

**CS[C@H]1C(=O)OC[C@H]1Cl, C5H7ClO2S**

Harmonic vibrations (cm^-1): 67, 93, 145, 172, 189, 211, 248, 292, 377, 505, 554, 685, 685, 736, 793, 857, 881, 975, 988, 1004, 1048, 1074, 1121, 1186, 1220, 1227, 1276, 1292, 1338, 1367, 1400, 1472, 1490, 1522, 1844, 3053, 3082, 3102, 3115, 3145, 3159, 3162
Zero-point energy: 312 kJ/mol
Entropy at 298.15 K (vibrations below 60 cm^-1 counted as 60): 402.2 J/(mol K)
Rotational constants (GHz): 1.634, 1.054, 0.717

16
CS[C@H]1C(=O)OC[C@H]1Cl
C 1.3067 1.1302 -1.9444
C -1.0074 0.0909 1.3441
O -0.1083 -1.9057 0.5433
Cl -0.7802 1.4418 2.4634
S 1.0005 1.2341 -0.1713
H 1.4501 0.1035 -2.2665
H 0.8179 -0.8330 2.0512
H 0.4873 1.5823 -2.4986
H -1.3116 0.7950 -0.7215
C -0.5643 0.3164 -0.0940
H -2.0681 -0.1487 1.3555
C -0.3139 -1.1165 -0.5408
H 2.2150 1.7022 -2.1177
O -0.2826 -1.5357 -1.6594
H -0.6566 -1.7303 2.5124
C -0.1846 -1.1265 1.7442

**COC(=O)C[C@H](O)CN(C)C, C7H15NO3**

Harmonic vibrations (cm^-1): 28, 43, 70, 99, 150, 160, 166, 192, 247, 262, 267, 340, 351, 391, 405, 445, 491, 569, 577, 601, 722, 854, 884, 916, 943, 1029, 1064, 1070, 1083, 1103, 1122, 1132, 1176, 1186, 1198, 1215, 1236, 1264, 1309, 1314, 1322, 1360, 1378, 1412, 1445, 1467, 1470, 1475, 1482, 1495, 1496, 1497, 1508, 1509, 1511, 1519, 1789, 2955, 2964, 2986, 3024, 3062, 3066, 3069, 3081, 3090, 3107, 3128, 3136, 3148, 3181, 3707
Zero-point energy: 595 kJ/mol
Entropy at 298.15 K (vibrations below 60 cm^-1 counted as 60): 471.1 J/(mol K)
Rotational constants (GHz): 2.146, 0.496, 0.455

26
COC(=O)C[C@H](O)CN(C)C
N 1.0989 -0.1793 -1.9835
C 1.1796 0.8734 -2.9817
H 0.8245 -1.6698 -3.4162
C -2.6674 0.7591 3.4605
O -1.8500 -0.4038 1.2679
C 0.8495 -0.6095 0.4089
H 0.3106 -1.5540 0.2875
C 0.5101 0.3226 -0.7456
H -2.7196 1.2474 4.4263
H 0.3088 -2.1154 -1.7907
H 0.9121 0.9747 1.8731
H -0.6930 -1.0189 -2.7598
H -3.1864 1.3437 2.7055
H 0.9614 1.2948 -0.5352
H -3.1078 -0.2333 3.5056
C -0.9983 0.0455 1.9941
H 0.9228 -0.6378 2.5428
H 1.7732 1.7007 -2.5977
O -1.2727 0.6721 3.1491
C 0.4845 -0.0220 1.7563
H -0.5775 0.4507 -0.8264
C 0.3399 -1.3032 -2.5132
H 1.6623 0.4878 -3.8781
O 2.2460 -0.8418 0.4226
H 2.5016 -0.8395 -0.5101
H 0.1872 1.2561 -3.2621

**Clc1cscn1, C3H2ClNS**

Harmonic vibrations (cm^-1): 210, 302, 445, 492, 649, 661, 734, 830, 842, 893, 924, 1112, 1231, 1329, 1435, 1508, 3238, 3274
Zero-point energy: 120 kJ/mol
Entropy at 298.15 K (vibrations below 60 cm^-1 counted as 60): 311.4 J/(mol K)
Rotational constants (GHz): 7.556, 1.560, 1.293

8
Clc1cscn1
H -0.0097 -1.2224 -2.1898
C -0.6693 0.2537 0.8761
N 0.9712 -0.0686 -0.7376
C -0.0455 -0.7070 -1.2437
C 0.6105 0.4716 0.4613
Cl 1.7659 1.3685 1.3529
S -1.4786 -0.6848 -0.2995
H -1.1444 0.5891 1.7803

**C[S@](=O)[C@H](Cc1ccc(Cl)cc1)C(=O)O, C10H11ClO3S**

Harmonic vibrations (cm^-1): 28, 40, 45, 76, 110, 129, 152, 182, 208, 256, 280, 284, 338, 354, 376, 397, 416, 421, 480, 541, 639, 644, 678, 691, 705, 736, 758, 834, 844, 847, 879, 927, 933, 960, 968, 985, 987, 1036, 1046, 1058, 1120, 1121, 1166, 1199, 1228, 1237, 1277, 1293, 1315, 1340, 1347, 1369, 1442, 1453, 1477, 1481, 1492, 1532, 1622, 1648, 1824, 3047, 3056, 3091, 3110, 3153, 3162, 3172, 3178, 3212, 3213, 3309
Zero-point energy: 514 kJ/mol
Entropy at 298.15 K (vibrations below 60 cm^-1 counted as 60): 513.2 J/(mol K)
Rotational constants (GHz): 1.116, 0.222, 0.207

26
C[S@](=O)[C@H](Cc1ccc(Cl)cc1)C(=O)O
H 1.6760 -2.1711 -1.6254
C 3.1762 -0.7982 0.6240
C -2.9256 1.2329 1.9393
S 1.4026 -1.0465 0.5296
H 1.3255 1.0448 -0.6065
C -0.4115 -0.0889 -1.2693
H -2.4965 3.2245 1.2750
Cl -3.9311 1.7705 3.2410
H 3.5295 -1.4289 1.4355
O 2.0549 -1.6442 -2.3698
O 2.4486 0.5015 -2.7948
C -1.3142 0.3711 -0.1582
H -0.5711 0.5141 -2.1641
H 3.6486 -1.0884 -0.3120
H -1.0639 2.4599 -0.5931
C 1.0786 0.0262 -0.9057
H -3.2109 -0.8399 2.3954
H 3.3683 0.2487 0.8539
O 1.1867 -2.4388 0.0083
H -1.7688 -1.6089 0.5318
C -1.9265 -0.5496 0.6899
C -2.3275 2.1713 1.1076
H -0.6299 -1.1253 -1.5278
C 1.9406 -0.3422 -2.1076
C -1.5244 1.7320 0.0633
C -2.7341 -0.1267 1.7397